## Calculated enthalpies of isomers (isolated molecules, 298.15 K)

### C11H14ClN (±0.02 eV)

isomer: relative enthalpy (eV)
Cl[C@H]1CC[C@@H](c2ccncc2)CC1: 0.000
N[C@@H]1CC[C@H](c2ccc(Cl)cc2)C1: 0.218
CC(C)CC(=N)c1ccc(Cl)cc1: 0.371
CC(C)C(=N)Cc1ccc(Cl)cc1: 0.431
C=C(C)[C@@H](N)Cc1ccc(Cl)cc1: 0.736
Nc1ccc([C@@H]2CC[C@H]2CCl)cc1: 0.783
C=CC[C@@H](N)Cc1ccc(Cl)cc1: 0.813
NC[C@@H]1CC[C@H]1c1ccc(Cl)cc1: 1.057
CC(C)[C@@H]1N[C@@H]1c1ccc(Cl)cc1: 1.112
CN(C)C/C=C/c1ccc(Cl)cc1: 1.278
CC(C)[C@@H]1CN1c1ccc(Cl)cc1: 1.294
CN(C)[C@@H]1C[C@@H]1c1ccc(Cl)cc1: 1.570

### C7H11N (±0.008 eV)

C=C(C)/C=C/C=C/N: 0.000
C=C(C)/C=C/C=C\N: 0.015
C=C(C)/C=C\C=C\N: 0.166
C=C(C)/C=C\C=C/N: 0.188

### C6H5FN2O (±0.009 eV)

O/N=C/c1cncc(F)c1: 0.000
O/N=C\c1cncc(F)c1: 0.079

### C10H11ClO2 (±0.01 eV)

COc1ccc(C/C(O)=C/Cl)cc1: 0.000
COc1ccc(C/C(O)=C\Cl)cc1: 0.172

### C19H15N5 (±0.015 eV)

C=Cc1ncccc1/N=N/c1cccc(/N=C/c2ccccc2)n1: 0.000
C=Cc1ncccc1/N=N/c1cccc(/N=C\c2ccccc2)n1: 0.241

### C6H6N2O3 (±0.009 eV)

N#C[C@@H]1C(=O)OC[C@H]1C(N)=O: 0.000
N#C[C@@H]1C(=O)OC[C@@H]1C(N)=O: 0.111